Heats of reaction (computed, gas phase, 298.15 K, machine-learned potential, ±0.03 eV)

| reaction | reaction enthalpy (eV) | ΔG (eV) |
| --- | --- | --- |
| FC(F)(F)Cc1cncnc1S + chlorine, ClCl → FC(F)(F)Cc1c(S)ncnc1Cl + hydrogen chloride, Cl | -1.288 | -1.250 |
| FC(F)(F)Cc1ncns1 + methane, C → CCc1ncns1 + fluoroform, FC(F)F | 0.246 | 0.162 |
| FC(F)(F)N1CC2CCCCC21 + chlorine, ClCl → FC(F)(F)N1CC2C(Cl)CCCC21 + hydrogen chloride, Cl | -1.379 | -1.353 |
| FC(F)(F)N1CCCN1 + chlorine, ClCl → FC(F)(F)N1NCCC1Cl + hydrogen chloride, Cl | -1.310 | -1.289 |
| FC(F)(F)N1CCNC1 + chlorine, ClCl → FC(F)(F)N1CNC(Cl)C1 + hydrogen chloride, Cl | -1.405 | -1.379 |
| FC(F)(F)N1CCOC1 + chlorine, ClCl → FC(F)(F)N1CCOC1Cl + hydrogen chloride, Cl | -1.416 | -1.408 |